## Electron affinities of radicals, calculated (gas phase, 298.15 K, ±0.019 eV)

| radical | anion | electron affinity (eV) |
| --- | --- | --- |
| CC(C[O])CF | CC(C[O-])CF | 2.113 |
| N=C(C[S])C1CC1 | N=C(C[S-])C1CC1 | 2.470 |
| [O]C(=O)c1ncoc1F | O=C([O-])c1ncoc1F | 3.783 |